## Proton affinities (computed, gas phase, 298.15 K, ±0.4 kcal/mol)

### Nc1nnon1

ion formed	atom	proton affinity (kcal/mol)
Nc1nno[nH+]1	N	185.9
Nc1non[nH+]1	N	181.9
[NH3+]c1nnon1	N	177.7
Nc1n[nH+]on1	N	174.6

### O=C(O)n1cnnn1

ion formed	atom	proton affinity (kcal/mol)
O=C(O)n1c[nH+]nn1	N	197.9
O=C(O)n1cn[nH+]n1	N	196.2
O=C(O)n1cnn[nH+]1	N	183.7
OC(=[OH+])n1cnnn1	O	173.4
O=C([OH2+])n1cnnn1	O	150.4